Computed heats of reaction (isolated molecules, 298.15 K, from a machine-learned potential, ±0.6 kcal/mol)

| reaction | type | ΔH (kcal/mol) | Gibbs energy of reaction (kcal/mol) |
| --- | --- | --- | --- |
| C=CCOC=CCC + O (water) ⇌ CCC=COCC(C)O | addition of water to the C=C bond | -14.9 | -3.7 |
| C=CCOC=CCC + Br (hydrogen bromide) ⇌ CCC=COCC(C)Br | addition of hydrogen bromide to the C=C bond | -20.4 | -9.7 |
| C=CCOC=CCC + Cl (hydrogen chloride) ⇌ CCC=COCC(C)Cl | addition of hydrogen chloride to the C=C bond | -18.5 | -7.9 |
| C=CCOC=CCC + ClCl (chlorine) ⇌ C=CCOC=CCCCl + Cl (hydrogen chloride) | chlorination of a saturated carbon | -29.0 | -28.5 |
| C=CCOC=CCC + BrBr (bromine) ⇌ CCC=COCC(Br)CBr | addition of bromine to the C=C bond | -29.8 | -18.1 |
| C=CCOC=CCC + BrBr (bromine) ⇌ C=CCOC(Br)C(Br)CC | addition of bromine to the C=C bond | -29.3 | -17.7 |
| C=CCOC=CCC + C (methane) ⇌ C=CCOC=CC + CC (ethane) | exchange of groups with methane | 2.6 | 1.8 |
| C=CCOC=CCC + ClCl (chlorine) ⇌ C=CC(Cl)OC=CCC + Cl (hydrogen chloride) | chlorination of a saturated carbon | -31.5 | -30.9 |
| C=CCOC=CCC(C)=O + O (water) ⇌ CC(=O)CC=COCC(C)O | addition of water to the C=C bond | -14.9 | -3.7 |
| C=CCOC=CCC(C)=O + [H][H] (hydrogen) ⇌ C=CCOCCCC(C)=O | hydrogenation of the C=C bond | -27.5 | -18.1 |
| C=CCOC=CCC(C)=O + C (methane) ⇌ C=CCOC=CCC=O + CC (ethane) | exchange of groups with methane | 10.1 | 8.9 |
| C=CCOC=CCC(C)=O + ClCl (chlorine) ⇌ C=CCOC=CCC(=O)CCl + Cl (hydrogen chloride) | chlorination of a saturated carbon | -24.9 | -23.7 |
| C=CCOC=CCC(C)=O + NO (hydroxylamine) ⇌ C=CCOC=CCC(C)=NO + O (water) | oxime formation | -11.2 | -9.7 |
| C=CCOC=CCC(C)=O + ClCl (chlorine) ⇌ C=CC(Cl)OC=CCC(C)=O + Cl (hydrogen chloride) | chlorination of a saturated carbon | -31.5 | -30.7 |
| C=CCOC=CCC(C)=O + C=CC=C (1,3-butadiene) ⇌ C=CCOC1CC=CCC1CC(C)=O | Diels-Alder reaction with 1,3-butadiene | -40.1 | -24.6 |
| C=CCOC=CCC(C)=O + Cl (hydrogen chloride) ⇌ C=CCOC(Cl)CCC(C)=O | addition of hydrogen chloride to the C=C bond | -18.2 | -7.3 |
| C=CCOC=CN + BrBr (bromine) ⇌ NC=COCC(Br)CBr | addition of bromine to the C=C bond | -29.3 | -17.5 |
| C=CCOC=CN + C=CC=C (1,3-butadiene) ⇌ C=CCOC1CC=CCC1N | Diels-Alder reaction with 1,3-butadiene | -37.2 | -22.7 |
| C=CCOC=CN + O (water) ⇌ C=CCOCC(N)O | addition of water to the C=C bond | -11.5 | -0.5 |
| C=CCOC=CN + Br (hydrogen bromide) ⇌ NC=COCCCBr | addition of hydrogen bromide to the C=C bond | -18.2 | -7.8 |
| C=CCOC=CN + Br (hydrogen bromide) ⇌ C=CCOCC(N)Br | addition of hydrogen bromide to the C=C bond | -15.9 | -5.3 |
| C=CCOC=CN + ClCl (chlorine) ⇌ C=CC(Cl)OC=CN + Cl (hydrogen chloride) | chlorination of a saturated carbon | -32.4 | -32.3 |
| C=CCOC=CN + Cl (hydrogen chloride) ⇌ C=CCOCC(N)Cl | addition of hydrogen chloride to the C=C bond | -13.9 | -2.9 |
| C=CCOC=CN + C=CC=C (1,3-butadiene) ⇌ NC=COCC1CC=CCC1 | Diels-Alder reaction with 1,3-butadiene | -40.5 | -26.2 |
| C=CCOC=CN(C)C + Br (hydrogen bromide) ⇌ CN(C)C=COCCCBr | addition of hydrogen bromide to the C=C bond | -17.9 | -7.3 |
| C=CCOC=CN(C)C + BrBr (bromine) ⇌ CN(C)C=COCC(Br)CBr | addition of bromine to the C=C bond | -29.9 | -18.1 |
| C=CCOC=CN(C)C + [H][H] (hydrogen) ⇌ C=CCOCCN(C)C | hydrogenation of the C=C bond | -25.2 | -16.9 |
| C=CCOC=CN(C)C + C=CC=C (1,3-butadiene) ⇌ C=CCOC1CC=CCC1N(C)C | Diels-Alder reaction with 1,3-butadiene | -36.9 | -22.0 |
| C=CCOC=CN(C)C + ClCl (chlorine) ⇌ C=CCOC=CN(C)CCl + Cl (hydrogen chloride) | chlorination of a saturated carbon | -33.8 | -33.5 |
| C=CCOC=CN(C)C + Cl (hydrogen chloride) ⇌ C=CCOCC(Cl)N(C)C | addition of hydrogen chloride to the C=C bond | -16.0 | -5.5 |
| C=CCOC=CN(C)C + O (water) ⇌ C=CCOC(O)CN(C)C | addition of water to the C=C bond | -17.2 | -5.8 |
| C=CCOC=CN(C)C + Br (hydrogen bromide) ⇌ C=CCOC(Br)CN(C)C | addition of hydrogen bromide to the C=C bond | -17.4 | -6.7 |